# Enthalpies of homolysis (computed, isolated molecules, 298.15 K, machine-learned potential, ±1.8 kJ/mol)

## O=CN1CCC(Cl)C1

bond: radicals formed | enthalpy of homolysis (kJ/mol)
C-H: O=CN1C[CH]C(Cl)C1 + hydrogen atom, [H] | 412.8
C-H: O=CN1CC[C](Cl)C1 + hydrogen atom, [H] | 406.8
C-H: O=[C]N1CCC(Cl)C1 + hydrogen atom, [H] | 393.8
C-H: O=CN1[CH]CC(Cl)C1 + hydrogen atom, [H] | 386.7
C-N: formyl radical, [CH]=O + ClC1CC[N]C1 | 381.8
C-H: O=CN1[CH]C(Cl)CC1 + hydrogen atom, [H] | 371.7
C-Cl: O=CN1C[CH]CC1 + chlorine atom, [Cl] | 349.8

## CCC=NCF

C-F: [CH2]N=CCC + fluorine atom, [F] | 441.3
C-H: [CH2]CC=NCF + hydrogen atom, [H] | 428.9
C-H: CC[C]=NCF + hydrogen atom, [H] | 416.1
C-C: ethyl radical, [CH2]C + [CH]=NCF | 388.9
C-H: C[CH]C=NCF + hydrogen atom, [H] | 365.5
C-H: CCC=N[CH]F + hydrogen atom, [H] | 361.1
C-N: CCC=[N] + [CH2]F | 339.1
C-C: methyl radical, [CH3] + [CH2]C=NCF | 331.4

## NCOC(=O)CCl

N-H: [NH]COC(=O)CCl + hydrogen atom, [H] | 435.4
C-O: NC[O] + O=[C]CCl | 408.8
C-H: N[CH]OC(=O)CCl + hydrogen atom, [H] | 407.1
C-H: NCOC(=O)[CH]Cl + hydrogen atom, [H] | 382.3
C-N: amino radical, [NH2] + [CH2]OC(=O)CCl | 381.1
C-O: [CH2]N + [O]C(=O)CCl | 368.5
C-C: NCO[C]=O + [CH2]Cl | 361.2
C-Cl: [CH2]C(=O)OCN + chlorine atom, [Cl] | 319.6